**Conformers of C=C[C@H](OC(=O)CCC(C)=O)C(=C)C (calculated, gas phase, atoms numbered as in the SMILES, hydrogens last, machine-learned potential, ±0.004 eV)**

conformer	shape	relative energy (eV)
1	C1-C2-C3-O4 3°; C2-C3-O4-C5 160°; C3-O4-C5-O6 -4°; O4-C5-C7-C8 -155°; C5-C7-C8-C9 64°	0.000
2	C1-C2-C3-O4 2°; C2-C3-O4-C5 119°; C3-O4-C5-O6 -2°; O4-C5-C7-C8 -161°; C5-C7-C8-C9 63°	0.023
3	C1-C2-C3-O4 -129°; C2-C3-O4-C5 149°; C3-O4-C5-O6 -2°; O4-C5-C7-C8 170°; C5-C7-C8-C9 -66°	0.052
4	C1-C2-C3-O4 6°; C2-C3-O4-C5 91°; C3-O4-C5-O6 3°; O4-C5-C7-C8 -11°; C5-C7-C8-C9 69°	0.057
5	C1-C2-C3-O4 -118°; C2-C3-O4-C5 88°; C3-O4-C5-O6 3°; O4-C5-C7-C8 -167°; C5-C7-C8-C9 -176°	0.092